Reaction enthalpies from bond strengths (calculated, gas phase, 298.15 K, bond dissociation enthalpies in kJ/mol, machine-learned potential, ±2 kJ/mol)

C#CCc1ccon1 + bromine, BrBr -> hydrogen bromide, Br + C#CCc1cc(Br)on1
Broken: H-C in C#CCc1ccon1 496.2, Br-Br in bromine, BrBr 192.5
Formed: H-Br in hydrogen bromide, Br 364.7, C-Br in C#CCc1cc(Br)on1 353.0
ΔH = 688.7 - 717.7 = -29.0 kJ/mol

C#Cc1cc(Br)on1 + chloromethane, CCl -> methane, C + C#Cc1noc(Br)c1Cl
Broken: H-C in C#Cc1cc(Br)on1 515.2, C-Cl in chloromethane, CCl 349.7
Formed: H-C in methane, C 438.0, C-Cl in C#Cc1noc(Br)c1Cl 425.9
ΔH = 864.9 - 863.9 = 1.0 kJ/mol

C#Cc1cc(C2CO2)no1 + hydrogen peroxide, OO -> hydroxyacetylene, C#CO + Oc1cc(C2CO2)no1
Broken: C-C in C#Cc1cc(C2CO2)no1 603.3, O-O in hydrogen peroxide, OO 209.5
Formed: C-O in hydroxyacetylene, C#CO 512.3, C-O in Oc1cc(C2CO2)no1 497.4
ΔH = 812.8 - 1009.7 = -196.9 kJ/mol